## Vibrations of NN[C@@H]1CCc2n[nH]cc2S1, C6H10N4S, computed (gas phase, harmonic)

Vibrational wavenumbers, cm⁻¹: 48, 146, 155, 223, 248, 302, 334, 360, 368, 416, 480, 502, 519, 581, 646, 668, 670, 711, 782, 792, 906, 923, 957, 972, 1009, 1067, 1087, 1108, 1140, 1163, 1195, 1228, 1244, 1289, 1299, 1307, 1351, 1362, 1378, 1396, 1479, 1491, 1499, 1501, 1529, 1573, 1673, 3040, 3055, 3075, 3094, 3109, 3271, 3406, 3535, 3559, 3690
Zero-point energy: 108.5 kcal/mol
Entropy at 298.15 K (vibrations below 60 cm^-1 counted as 60): 403.0 J/(mol K)
Rotational constants (GHz): 1.661, 0.783, 0.674